# Geometry and vibrations, computed (isolated molecules, Å, at the energy minimum)

## O=C(Oc1cc(Br)c(CCO)[nH]1)c1ccnnc1NO, C11H11BrN4O4

31
C11H11BrN4O4
C 1.98 2.81 -1.20
C -3.16 -2.82 -0.88
H 4.58 3.15 1.47
O 1.22 3.87 -3.14
H 0.25 2.40 -2.18
H -1.46 -0.63 -0.21
O -3.07 -1.49 -1.40
H 2.84 1.34 1.71
C 0.07 -0.97 1.21
C 0.80 0.89 -0.08
H 1.99 4.37 -2.79
N 1.18 2.76 -2.30
H -4.11 -3.27 -1.17
H -3.07 -1.52 -2.35
C 0.26 -1.94 2.15
H -2.34 -3.43 -1.27
C 3.80 3.01 0.73
O 0.96 0.05 0.96
H 1.11 -2.05 2.81
H -3.25 -3.72 1.06
C -1.74 -2.26 1.11
C 2.84 2.01 0.86
Br -1.23 -4.26 3.13
C -0.90 -2.76 2.07
N 2.91 3.78 -1.23
H -3.86 -2.07 0.98
N -1.13 -1.14 0.59
C 1.89 1.89 -0.13
C -3.07 -2.73 0.63
N 3.82 3.88 -0.27
O -0.12 0.86 -0.86

Harmonic vibrations (cm^-1): 9, 30, 43, 52, 62, 106, 122, 131, 145, 157, 177, 183, 207, 246, 275, 280, 299, 331, 356, 392, 409, 422, 439, 461, 507, 523, 558, 576, 595, 620, 666, 675, 695, 715, 736, 777, 781, 803, 864, 868, 884, 906, 955, 985, 1020, 1049, 1066, 1075, 1091, 1098, 1106, 1148, 1183, 1190, 1209, 1230, 1257, 1293, 1304, 1321, 1336, 1376, 1390, 1427, 1443, 1451, 1474, 1488, 1495, 1527, 1557, 1565, 1609, 1624, 1630, 1755, 3023, 3038, 3072, 3106, 3212, 3228, 3279, 3564, 3607, 3624, 3859
Zero-point energy: 142.1 kcal/mol
Entropy at 298.15 K (vibrations below 60 cm^-1 counted as 60): 596.6 J/(mol K)
Rotational constants (GHz): 0.545, 0.110, 0.092

## O=C(Oc1cc(Cl)nnn1)c1cncnc1, C8H4ClN5O2

20
C8H4ClN5O2
O -0.56 1.57 0.12
H -2.55 1.25 -1.49
O 0.73 -0.30 0.24
N -3.00 -0.40 -2.66
C 1.17 0.99 2.25
N -1.53 -2.28 -2.50
H 0.15 1.28 2.43
C -2.25 0.25 -1.77
C -2.60 -1.63 -2.97
C -1.11 -0.33 -1.21
C 2.21 1.35 3.08
C 1.58 0.24 1.16
C -0.79 -1.62 -1.61
N 3.77 0.28 1.80
N 3.48 1.01 2.86
Cl 1.91 2.29 4.48
N 2.84 -0.10 0.95
H -3.20 -2.16 -3.69
C -0.33 0.44 -0.22
H 0.08 -2.13 -1.22

Harmonic vibrations (cm^-1): 19, 36, 53, 76, 143, 158, 184, 235, 285, 309, 376, 398, 417, 433, 450, 482, 607, 628, 635, 728, 747, 757, 762, 788, 865, 902, 933, 952, 1000, 1007, 1012, 1034, 1055, 1102, 1116, 1149, 1202, 1219, 1226, 1300, 1337, 1368, 1375, 1448, 1469, 1560, 1581, 1605, 1635, 1813, 3194, 3200, 3203, 3260
Zero-point energy: 78.4 kcal/mol
Entropy at 298.15 K (vibrations below 60 cm^-1 counted as 60): 477.9 J/(mol K)
Rotational constants (GHz): 1.456, 0.203, 0.184

## O=C(Oc1cc(N/C=N\O)sn1)C1CCCCC1, C11H15N3O3S

33
C11H15N3O3S
N 0.35 -4.15 -2.68
H -0.15 -2.62 -4.04
H -1.44 1.01 1.89
C 0.36 -1.66 -0.06
C 1.11 2.05 1.71
H -2.59 3.11 2.53
C -1.60 3.15 2.08
C 0.40 -3.37 -1.55
H 0.19 -6.18 -5.49
N 0.71 -2.59 0.80
S 0.83 -4.02 -0.02
C 0.03 1.92 0.62
H -2.12 1.80 0.47
C 0.05 -3.68 -3.93
O 0.58 0.74 -1.41
H -1.58 4.02 1.42
C 0.17 -2.02 -1.42
H -0.60 2.48 3.86
C -0.53 3.31 3.15
H 0.53 -5.14 -2.61
C 0.29 0.72 -0.24
H -0.09 -1.34 -2.20
N -0.02 -4.39 -4.99
O 0.16 -0.43 0.50
H 0.98 4.19 1.89
C -1.36 1.89 1.25
H 1.63 3.39 3.32
H -0.69 4.23 3.71
H 1.07 1.17 2.35
C 0.87 3.31 2.54
H 2.10 2.08 1.25
H 0.11 2.77 -0.05
O 0.26 -5.74 -4.65

Harmonic vibrations (cm^-1): 6, 22, 31, 36, 50, 66, 88, 160, 176, 181, 233, 248, 267, 317, 322, 342, 357, 369, 409, 440, 459, 482, 518, 562, 581, 584, 591, 676, 715, 745, 777, 795, 805, 812, 839, 859, 866, 892, 906, 912, 923, 945, 948, 1006, 1053, 1068, 1069, 1097, 1118, 1157, 1170, 1198, 1210, 1248, 1273, 1279, 1295, 1308, 1332, 1332, 1339, 1349, 1369, 1380, 1390, 1391, 1403, 1436, 1466, 1490, 1492, 1496, 1500, 1513, 1542, 1598, 1731, 1809, 3020, 3023, 3027, 3037, 3038, 3058, 3079, 3080, 3083, 3087, 3094, 3244, 3287, 3629, 3862
Zero-point energy: 165.6 kcal/mol
Entropy at 298.15 K (vibrations below 60 cm^-1 counted as 60): 566.7 J/(mol K)
Rotational constants (GHz): 1.026, 0.139, 0.129

## O=C(Oc1cc(NS(=O)(=O)c2ncncn2)[nH]n1)c1cncnc1, C11H8N8O4S

32
C11H8N8O4S
C -0.93 3.62 -0.27
N -0.65 -4.33 -0.25
N -2.25 -3.60 1.34
H 1.11 0.03 1.38
N 2.58 -2.36 0.42
N 2.13 -1.01 -1.51
N -1.02 5.58 -1.61
C 1.38 -0.13 0.36
H 2.44 -1.68 -2.20
N 0.03 -3.07 1.65
C 0.25 -3.73 0.52
O 0.53 1.90 -0.87
C 2.04 -1.21 -0.19
S 1.97 -3.83 0.00
H 0.21 3.99 -2.06
C -1.93 6.03 -0.74
C -0.52 4.37 -1.37
C -1.89 -4.24 0.23
H -1.49 -2.51 2.92
C 1.11 0.66 -0.77
C -0.41 2.27 0.04
O 2.60 -4.78 0.84
N -2.39 5.39 0.34
H -2.67 -4.71 -0.35
O 2.00 -3.90 -1.42
H -2.23 3.64 1.43
C -1.25 -3.04 2.01
H -2.33 7.01 -0.93
O -0.77 1.59 0.96
N 1.54 0.13 -1.90
H 2.69 -2.28 1.43
C -1.88 4.19 0.57

Harmonic vibrations (cm^-1): 8, 16, 23, 33, 42, 61, 66, 107, 122, 143, 164, 188, 227, 266, 289, 296, 334, 336, 343, 379, 391, 400, 428, 433, 489, 509, 536, 561, 575, 635, 643, 674, 690, 693, 708, 731, 760, 764, 776, 792, 808, 821, 882, 902, 951, 976, 1002, 1005, 1009, 1033, 1043, 1052, 1060, 1111, 1145, 1155, 1174, 1176, 1194, 1200, 1215, 1219, 1263, 1276, 1308, 1324, 1368, 1372, 1422, 1437, 1442, 1447, 1466, 1470, 1505, 1551, 1584, 1598, 1606, 1622, 1636, 1799, 3195, 3198, 3204, 3206, 3208, 3309, 3578, 3657
Zero-point energy: 135.5 kcal/mol
Entropy at 298.15 K (vibrations below 60 cm^-1 counted as 60): 615.0 J/(mol K)
Rotational constants (GHz): 0.496, 0.104, 0.092

## O=C(Oc1cc(S(=O)(=O)N[C@@]23CCCC[C@@H]2CCC3)c[nH]1)C1CC1, C17H24N2O4S

48
C17H24N2O4S
H -0.31 -0.51 0.92
O 3.83 0.78 3.16
C -1.34 -0.67 0.59
H -4.33 -0.23 -3.89
C -1.62 -0.95 -1.82
S 0.99 -0.34 -2.51
H 3.44 1.95 5.50
C 3.60 2.95 5.13
O 1.89 -1.15 -3.26
H -2.60 0.56 -0.68
H -0.91 0.90 -0.90
C -1.62 0.10 -0.71
H 3.15 3.75 5.70
H -0.16 -2.18 -2.72
C 1.72 0.03 -0.98
C -1.58 -2.16 0.26
C 1.77 1.32 -0.37
H 1.38 2.24 -0.77
H -4.17 -2.94 -0.56
C 2.36 -0.86 -0.15
O 2.73 2.13 1.71
C 2.44 1.14 0.80
H -0.63 -2.69 0.22
C -2.36 -0.54 -3.10
C 4.88 3.22 4.42
H -2.04 -3.08 -1.67
C -3.77 -2.02 -0.99
H -4.01 -1.22 -0.28
H -4.25 -2.55 -3.02
H 2.53 -1.92 -0.26
H -2.15 -1.31 -3.86
N -0.23 -1.36 -2.12
C -2.26 -2.17 -1.11
H 3.18 4.00 3.20
H -1.93 0.39 -3.47
C 3.60 3.11 3.63
H -4.11 0.40 -2.27
C -3.87 -0.44 -2.92
H -2.20 -2.66 1.01
C -4.43 -1.72 -2.33
H -5.51 -1.64 -2.21
N 2.80 -0.17 0.94
H 5.32 4.20 4.49
H 3.31 -0.52 1.73
O 0.49 0.89 -3.02
H 5.57 2.39 4.32
H -1.99 -0.32 1.39
C 3.42 1.88 2.84

Harmonic vibrations (cm^-1): 16, 18, 32, 41, 52, 87, 89, 108, 112, 126, 164, 176, 194, 218, 227, 253, 276, 286, 314, 328, 339, 349, 361, 382, 385, 408, 434, 452, 470, 498, 554, 590, 594, 615, 624, 660, 682, 685, 711, 730, 750, 760, 773, 784, 797, 815, 817, 842, 846, 867, 880, 882, 908, 919, 922, 939, 955, 965, 975, 1002, 1007, 1024, 1038, 1058, 1065, 1070, 1094, 1099, 1112, 1115, 1128, 1129, 1131, 1143, 1160, 1178, 1182, 1213, 1216, 1227, 1233, 1241, 1244, 1250, 1255, 1291, 1300, 1303, 1320, 1321, 1338, 1341, 1366, 1374, 1379, 1384, 1393, 1396, 1416, 1436, 1441, 1466, 1477, 1489, 1489, 1492, 1495, 1504, 1507, 1511, 1524, 1538, 1612, 1777, 3012, 3015, 3017, 3024, 3032, 3054, 3064, 3070, 3076, 3078, 3084, 3094, 3098, 3112, 3137, 3158, 3160, 3223, 3251, 3264, 3280, 3282, 3557, 3639
Zero-point energy: 253.2 kcal/mol
Entropy at 298.15 K (vibrations below 60 cm^-1 counted as 60): 648.6 J/(mol K)
Rotational constants (GHz): 0.470, 0.106, 0.096